Enthalpies of homolysis (calculated, gas phase, 298.15 K, ±0.5 kcal/mol)

**C=CCC(=O)CC(=O)S**

bond: radicals formed | enthalpy of homolysis (kcal/mol)
- C-C: [CH2]C=C + O=[C]CC(=O)S | 70.2
- C-C: [CH2]C(=O)CC=C + O=[C]S | 73.8
- C-S: C=CCC(=O)C[C]=O + [SH] | 74.2
- C-C: C=CC[C]=O + [CH2]C(=O)S | 77.1
- C-H: C=C[CH]C(=O)CC(=O)S + [H] | 80.3
- S-H: C=CCC(=O)CC(=O)[S] + [H] | 88.7
- C-H: C=CCC(=O)[CH]C(=O)S + [H] | 92.2
- C-C: [CH]=C + [CH2]C(=O)CC(=O)S | 94.2
- C-H: C=[C]CC(=O)CC(=O)S + [H] | 107.9
- C-H: [CH]=CCC(=O)CC(=O)S + [H] | 111.7

**CC#CC(=O)CC(=O)O**

- C-C: CC#C[C]=O + [CH2]C(=O)O | 76.9
- C-C: [CH2]C(=O)C#CC + O=[C]O | 84.6
- C-H: [CH2]C#CC(=O)CC(=O)O + [H] | 90.8
- C-H: CC#CC(=O)[CH]C(=O)O + [H] | 91.0
- C-O: CC#CC(=O)C[C]=O + [OH] | 109.5
- O-H: CC#CC(=O)CC([O])=O + [H] | 110.8
- C-C: [C]#CC + O=[C]CC(=O)O | 116.9
- C-C: [CH3] + [C]#CC(=O)CC(=O)O | 127.7

**CC(=O)C(=O)CC(N)=O**

- C-C: C[C]=O + NC(=O)C[C]=O | 73.9
- C-C: [CH2]C(=O)C(C)=O + N[C]=O | 79.8
- C-C: CC(=O)[C]=O + [CH2]C(N)=O | 80.4
- C-C: [CH3] + NC(=O)CC(=O)[C]=O | 83.6
- C-H: CC(=O)C(=O)[CH]C(N)=O + [H] | 90.3
- C-H: [CH2]C(=O)C(=O)CC(N)=O + [H] | 95.6
- C-N: CC(=O)C(=O)C[C]=O + [NH2] | 100.1
- N-H: CC(=O)C(=O)CC([NH])=O + [H] | 113.1